Calculated reaction enthalpies from bond strengths (gas phase, 298.15 K, bond dissociation enthalpies in kcal/mol, machine-learned potential, ±0.6 kcal/mol)

C#Cc1nc(OC(C)=O)cc(N(C)C)n1 + hydrogen fluoride (F) → CC(=O)F + C#Cc1nc(O)cc(N(C)C)n1: ΔH -3.3 kcal/mol
  broken: C-O in C#Cc1nc(OC(C)=O)cc(N(C)C)n1 85.0, F-H in hydrogen fluoride (F) 136.3
  formed: C-F in CC(=O)F 121.7, O-H in C#Cc1nc(O)cc(N(C)C)n1 102.9